## Isomers, calculated (gas phase, 298.15 K)

### C9H11ClO2 (±0.5 kcal/mol)

isomer	relative enthalpy (kcal/mol)
C#C[C@]1(Cl)CC[C@H](C(=O)OC)C1	34.3
CC(=O)O/C=C/C=C/C=C/CCl	25.6
COCOCc1ccc(Cl)cc1	20.6
O=C(O)C/C=C/C=C/C=C/CCl	18.3
ClCOCOCc1ccccc1	18.1
C[C@H](O)[C@@H](O)c1ccc(Cl)cc1	0.0

### C9H16OS (±0.2 kcal/mol)

isomer	relative enthalpy (kcal/mol)
C=CO[C@H](/C=C\C(C)C)SC	0.5
C=CO[C@H](/C=C/C(C)C)SC	0.0

### C9H12O4S (±0.6 kcal/mol)

isomer	relative enthalpy (kcal/mol)
COC(=O)[C@@H]1C=C[C@H](S(C)(=O)=O)C=C1	28.8
CC(=O)O[C@@H]1C=C[C@H](S(C)(=O)=O)C=C1	25.4
CC(=O)OCOCOCc1cccs1	22.3
COC(=O)C[C@H](O)[C@H](O)c1cccs1	8.5
CC(=O)O[C@H](O)[C@@H](O)Cc1cccs1	0.0

### C11H13F3N2O2 (±0.8 kcal/mol)

isomer	relative enthalpy (kcal/mol)
C#C[C@H]1N[C@@H]2[C@@H](OC(F)(F)F)CN(C(C)=O)[C@]12C	61.0
C[C@H]1c2c(c[nH]c2O)CC[C@@]1(/C=N/O)C(F)(F)F	49.7
OCc1cccc(NCC2(OC(F)(F)F)CC2)n1	32.3
CN(C)N[C@H](C(=O)O)c1ccc(C(F)(F)F)cc1	28.3
CO[C@H](N)C(=O)NCc1ccc(C(F)(F)F)cc1	9.3
N[C@H](OC(F)(F)F)C(=O)NCCc1ccccc1	0.0

### C8H14ClN3O3 (±0.2 kcal/mol)

isomer	relative enthalpy (kcal/mol)
CC(=O)N[C@]1(Cl)NCC[C@@H](C)[C@H]1[N+](=O)[O-]	5.5
CC(=O)N[C@]1(Cl)NCC[C@@H](C)[C@@H]1[N+](=O)[O-]	2.4
CC(=O)N[C@]1(Cl)NCC[C@H](C)[C@@H]1[N+](=O)[O-]	1.8
CC(=O)N[C@]1(Cl)NCC[C@H](C)[C@H]1[N+](=O)[O-]	0.0

### C15H23N3 (±0.3 kcal/mol)

isomer	relative enthalpy (kcal/mol)
C[C@H]1C[C@H]2CCCC[C@]2(NCc2ccnnc2)C1	1.0
C[C@H]1C[C@@H]2CCCC[C@@]2(NCc2ccnnc2)C1	0.6
C[C@H]1C[C@@H]2CCCC[C@]2(NCc2ccnnc2)C1	0.1
C[C@H]1C[C@H]2CCCC[C@@]2(NCc2ccnnc2)C1	0.0

### C5H8FNO2 (±0.19 kcal/mol)

isomer	relative enthalpy (kcal/mol)
COC(=O)[C@H]1N[C@H]1CF	2.0
COC(=O)[C@H]1N[C@@H]1CF	0.0

### C11H14O3 (±0.2 kcal/mol)

isomer	relative enthalpy (kcal/mol)
COc1ccc(CO/C=C\CO)cc1	0.6
COc1ccc(CO/C=C/CO)cc1	0.0